**Conformers (computed, isolated molecules, atoms numbered as in the SMILES, hydrogens last, machine-learned potential, ±0.1 kcal/mol)**

CCOC(=O)C[N+](=O)[O-]:

conformer: shape | energy above the lowest (kcal/mol)
1: C1-C2-O3-C4 179°; C2-O3-C4-O5 0°; O3-C4-C6-N7 -3°; C4-C6-N7-O8 -89° | 0.00
2: C1-C2-O3-C4 82°; C2-O3-C4-O5 1°; O3-C4-C6-N7 -2°; C4-C6-N7-O8 -91° | 0.16
3: C1-C2-O3-C4 179°; C2-O3-C4-O5 1°; O3-C4-C6-N7 180°; C4-C6-N7-O8 -90° | 0.16
4: C1-C2-O3-C4 -84°; C2-O3-C4-O5 -1°; O3-C4-C6-N7 179°; C4-C6-N7-O8 -90° | 0.18
5: C1-C2-O3-C4 -82°; C2-O3-C4-O5 -6°; O3-C4-C6-N7 -41°; C4-C6-N7-O8 -58° | 0.26

CN(CS)C(=O)C[Si](C)(C)C:

1: C1-N2-C3-S4 -82°; N2-C3-S4-H17 -72°; C1-N2-C5-O6 163°; N2-C5-C7-Si8 101°; C5-C7-Si8-C9 65° | 0.00
2: C1-N2-C3-S4 -79°; N2-C3-S4-H17 -73°; C1-N2-C5-O6 164°; N2-C5-C7-Si8 -87°; C5-C7-Si8-C9 -174° | 0.51
3: C1-N2-C3-S4 -80°; N2-C3-S4-H17 -71°; C1-N2-C5-O6 161°; N2-C5-C7-Si8 -165°; C5-C7-Si8-C9 -67° | 1.35
4: C1-N2-C3-S4 74°; N2-C3-S4-H17 -78°; C1-N2-C5-O6 -169°; N2-C5-C7-Si8 -104°; C5-C7-Si8-C9 -64° | 1.79
5: C1-N2-C3-S4 -72°; N2-C3-S4-H17 80°; C1-N2-C5-O6 168°; N2-C5-C7-Si8 -92°; C5-C7-Si8-C9 -60° | 2.15

OC[C@H](Br)COC(F)(F)F:

1: H11-O1-C2-C3 -66°; O1-C2-C3-Br4 63°; C2-C3-C5-O6 -66°; C3-C5-O6-C7 177°; C5-O6-C7-F8 60° | 0.00
2: H11-O1-C2-C3 61°; O1-C2-C3-Br4 -64°; C2-C3-C5-O6 -60°; C3-C5-O6-C7 -100°; C5-O6-C7-F8 57° | 0.78
3: H11-O1-C2-C3 -64°; O1-C2-C3-Br4 65°; C2-C3-C5-O6 -171°; C3-C5-O6-C7 -172°; C5-O6-C7-F8 62° | 0.84
4: H11-O1-C2-C3 -59°; O1-C2-C3-Br4 -164°; C2-C3-C5-O6 -59°; C3-C5-O6-C7 -176°; C5-O6-C7-F8 -58°; hydrogen bond O1-H···O6 2.13 Å | 1.33
5: H11-O1-C2-C3 -65°; O1-C2-C3-Br4 65°; C2-C3-C5-O6 -178°; C3-C5-O6-C7 98°; C5-O6-C7-F8 65° | 1.38

CC#C[C@](N)(C#N)CC:

1: C3-C4-N5-H13 -55°; C3-C4-C8-C9 61° | 0.00
2: C3-C4-N5-H13 -170°; C3-C4-C8-C9 -179° | 0.38
3: C3-C4-N5-H13 -59°; C3-C4-C8-C9 175° | 1.01
4: C3-C4-N5-H13 -61°; C3-C4-C8-C9 -63° | 1.15
5: C3-C4-N5-H13 173°; C3-C4-C8-C9 60° | 2.02

C#CCC[C@](O)(C#N)c1ccc(F)cc1:

1: C2-C3-C4-C5 -61°; C3-C4-C5-O6 71°; C4-C5-O6-H21 -47°; C4-C5-C9-C10 -99° | 0.00
2: C2-C3-C4-C5 -180°; C3-C4-C5-O6 178°; C4-C5-O6-H21 176°; C4-C5-C9-C10 108° | 0.75
3: C2-C3-C4-C5 76°; C3-C4-C5-O6 176°; C4-C5-O6-H21 172°; C4-C5-C9-C10 -69° | 1.26
4: C2-C3-C4-C5 -64°; C3-C4-C5-O6 -168°; C4-C5-O6-H21 -177°; C4-C5-C9-C10 100° | 1.80
5: C2-C3-C4-C5 -83°; C3-C4-C5-O6 -65°; C4-C5-O6-H21 -179°; C4-C5-C9-C10 -98° | 1.94

C=C[C@H](COC)OC/C=C/C(C)(C)C:

1: C1-C2-C3-C4 -121°; C2-C3-C4-O5 169°; C3-C4-O5-C6 176°; C2-C3-O7-C8 -78°; C3-O7-C8-C9 -81° | 0.00
2: C1-C2-C3-C4 -117°; C2-C3-C4-O5 171°; C3-C4-O5-C6 94°; C2-C3-O7-C8 -72°; C3-O7-C8-C9 -68° | 0.23
3: C1-C2-C3-C4 -117°; C2-C3-C4-O5 -51°; C3-C4-O5-C6 -177°; C2-C3-O7-C8 -65°; C3-O7-C8-C9 -66° | 0.36
4: C1-C2-C3-C4 -119°; C2-C3-C4-O5 65°; C3-C4-O5-C6 -179°; C2-C3-O7-C8 -71°; C3-O7-C8-C9 -177° | 0.79
5: C1-C2-C3-C4 -121°; C2-C3-C4-O5 168°; C3-C4-O5-C6 176°; C2-C3-O7-C8 -77°; C3-O7-C8-C9 -175° | 1.04